## Electron affinities of radicals, calculated (isolated molecules, 298.15 K, from a machine-learned potential, ±2 kJ/mol)

| radical | anion | electron affinity (kJ/mol) |
| --- | --- | --- |
| C=CN1CC[C](C=O)CC1=O | C=CN1CC[C-](C=O)CC1=O | 206 |
| C=CN1CCC(C=O)[CH]C1=O | C=CN1CCC(C=O)[CH-]C1=O | 209 |
| [O]C(=O)C=CO | O=C([O-])C=CO | 383 |
| [O]C=CC(=O)O | O=C(O)C=C[O-] | 323 |
| C1CCC2O[N]CC2C1 | C1CCC2O[N-]CC2C1 | 21 |
| CCCC=CC(=O)[CH]OC(C)=O | CCCC=CC(=O)[CH-]OC(C)=O | 205 |
| [CH2]C(=O)OCC(=O)C=CCCC | [CH2-]C(=O)OCC(=O)C=CCCC | 212 |
| CSCOC(=O)[N]CC#N | CSCOC(=O)[N-]CC#N | 348 |
| CSCOC(=O)N[CH]C#N | CSCOC(=O)N[CH-]C#N | 170 |
| [O]CNCC(F)(F)F | [O-]CNCC(F)(F)F | 239 |
| OC[N]CC(F)(F)F | OC[N-]CC(F)(F)F | 179 |
| CSCC([O])CS(C)(=O)=O | CSCC([O-])CS(C)(=O)=O | 287 |
| CSCC(O)[CH]S(C)(=O)=O | CSCC(O)[CH-]S(C)(=O)=O | 233 |
| [CH2]S(=O)(=O)CC(O)CSC | [CH2-]S(=O)(=O)CC(O)CSC | 252 |